**Torsional profiles (calculated, gas phase, the rest relaxed at each angle, atoms numbered as in the SMILES, hydrogens last, ±0.1 kcal/mol)**

**ClC[C@@H]1CCCO1**

| Cl1-C2-C3-C4 angle (degrees) | torsional energy (kcal/mol) |
| --- | --- |
| 0 | 4.9 |
| 15 | 4.0 |
| 30 | 2.3 |
| 45 | 0.8 |
| 60 | 0.2 |
| 75 | 1.3 |
| 90 | 3.7 |
| 105 | 6.2 |
| 120 | 7.6 |
| 135 | 7.1 |
| 150 | 4.9 |
| 165 | 2.7 |
| 180 | 1.6 |
| 195 | 1.8 |
| 210 | 2.8 |
| 225 | 3.9 |
| 240 | 4.0 |
| 255 | 3.0 |
| 270 | 1.4 |
| 285 | 0.2 |
| 300 | 0.0 |
| 315 | 1.1 |
| 330 | 3.1 |
| 345 | 4.6 |

**CC/C=N/C(C)=O**

| C3-N4-C5-C6 angle (degrees) | torsional energy (kcal/mol) |
| --- | --- |
| 0 | 5.6 |
| 15 | 5.3 |
| 30 | 4.6 |
| 45 | 3.6 |
| 60 | 2.5 |
| 75 | 1.7 |
| 90 | 1.0 |
| 105 | 0.6 |
| 120 | 0.2 |
| 135 | 0.0 |
| 150 | 0.3 |
| 165 | 0.9 |
| 180 | 1.3 |
| 195 | 0.9 |
| 210 | 0.3 |
| 225 | 0.0 |
| 240 | 0.2 |
| 255 | 0.6 |
| 270 | 1.0 |
| 285 | 1.7 |
| 300 | 2.5 |
| 315 | 3.6 |
| 330 | 4.6 |
| 345 | 5.3 |

**c1ccc(C[C@@H]2CCO2)cc1**

| C4-C5-C6-C7 angle (degrees) | torsional energy (kcal/mol) |
| --- | --- |
| 0 | 3.7 |
| 15 | 2.1 |
| 30 | 0.5 |
| 45 | 0.0 |
| 60 | 0.8 |
| 75 | 2.8 |
| 90 | 5.0 |
| 105 | 6.3 |
| 120 | 6.0 |
| 135 | 4.3 |
| 150 | 2.3 |
| 165 | 1.1 |
| 180 | 1.1 |
| 195 | 2.0 |
| 210 | 3.4 |
| 225 | 4.2 |
| 240 | 3.7 |
| 255 | 2.4 |
| 270 | 1.1 |
| 285 | 0.4 |
| 300 | 0.9 |
| 315 | 2.2 |
| 330 | 3.7 |
| 345 | 4.4 |

**Fc1ccc(C2=NOCC2)cc1**

| C4-C5-C6-N7 angle (degrees) | torsional energy (kcal/mol) |
| --- | --- |
| 0 | 0.0 |
| 15 | 0.1 |
| 30 | 0.7 |
| 45 | 1.9 |
| 60 | 3.2 |
| 75 | 4.2 |
| 90 | 4.7 |
| 105 | 4.3 |
| 120 | 3.2 |
| 135 | 1.8 |
| 150 | 0.7 |
| 165 | 0.1 |
| 180 | 0.0 |
| 195 | 0.1 |
| 210 | 0.7 |
| 225 | 1.8 |
| 240 | 3.2 |
| 255 | 4.3 |
| 270 | 4.7 |
| 285 | 4.2 |
| 300 | 3.2 |
| 315 | 1.9 |
| 330 | 0.7 |
| 345 | 0.1 |